Reaction enthalpies from bond strengths (computed, gas phase, 298.15 K, bond dissociation enthalpies in kJ/mol, from a machine-learned potential, ±2 kJ/mol)

C#Cc1cc(S)nc(C(C)C)n1 + chlorine, ClCl -> CC(C)c1nc(S)cc(Cl)n1 + chloroacetylene, C#CCl; broken C-C in C#Cc1cc(S)nc(C(C)C)n1 553.0, Cl-Cl in chlorine, ClCl 242.0; formed C-Cl in CC(C)c1nc(S)cc(Cl)n1 386.5, C-Cl in chloroacetylene, C#CCl 458.6; ΔH 795.0 - 845.1 = -50.1 kJ/mol

C#Cc1nc(O)cc(CN)n1 + methane, C -> Cc1nc(O)cc(CN)n1 + acetylene, C#C; broken C-C in C#Cc1nc(O)cc(CN)n1 556.9, C-H in methane, C 438.0; formed C-C in Cc1nc(O)cc(CN)n1 430.0, C-H in acetylene, C#C 557.2; ΔH 994.9 - 987.2 = 7.7 kJ/mol

C#Cc1nc(OC(C)=O)cc(N(C)C)n1 + hydrogen fluoride, F -> fluoromethane, CF + C#Cc1nc(OC=O)cc(N(C)C)n1; broken C-C in C#Cc1nc(OC(C)=O)cc(N(C)C)n1 384.6, F-H in hydrogen fluoride, F 570.3; formed C-F in fluoromethane, CF 461.5, C-H in C#Cc1nc(OC=O)cc(N(C)C)n1 409.1; ΔH 954.9 - 870.6 = 84.3 kJ/mol